Conformers, computed (isolated molecules, atoms numbered as in the SMILES, hydrogens last, ±0.1 kcal/mol):

NC(=O)[C@@H]1CCCCC1=O

conformer: shape, energy above the lowest (kcal/mol)
1: H11-N1-C2-O3 -6°; N1-C2-C4-C5 111°; hydrogen bond N1-H···O10 1.92 Å, 0.00
2: H11-N1-C2-O3 -178°; N1-C2-C4-C5 176°, 0.32
3: H11-N1-C2-O3 169°; N1-C2-C4-C5 179°; hydrogen bond N1-H···O10 2.16 Å, 2.37

N[C@@H]1C[C@@H](Br)CCC1=O

1: H10-N1-C2-C3 75°, 0.00
2: H10-N1-C2-C3 -56°, 2.08
3: H10-N1-C2-C3 -176°, 3.47
4: H10-N1-C2-C3 -89°, 4.17
5: H10-N1-C2-C3 41°, 5.02